Conformers, calculated (isolated molecules, atoms numbered as in the SMILES, hydrogens last, from a machine-learned potential, ±0.4 kJ/mol)

Cc1ccc(/C(O)=C\C(=O)C[N+](=O)[O-])cc1

conformer: shape | relative energy (kJ/mol)
1: C4-C5-C6-O7 -47°; C5-C6-O7-H22 -10°; C6-C8-C9-O10 -9°; C8-C9-C11-N12 -41°; C9-C11-N12-O13 -73° | 0.0
2: C4-C5-C6-O7 -48°; C5-C6-O7-H22 -9°; C6-C8-C9-O10 -10°; C8-C9-C11-N12 -39°; C9-C11-N12-O13 -73° | 0.2
3: C4-C5-C6-O7 -41°; C5-C6-O7-H22 175°; C6-C8-C9-O10 149°; C8-C9-C11-N12 156°; C9-C11-N12-O13 112° | 2.1
4: C4-C5-C6-O7 125°; C5-C6-O7-H22 174°; C6-C8-C9-O10 166°; C8-C9-C11-N12 -46°; C9-C11-N12-O13 154° | 2.6
5: C4-C5-C6-O7 -81°; C5-C6-O7-H22 -4°; C6-C8-C9-O10 -178°; C8-C9-C11-N12 85°; C9-C11-N12-O13 -177° | 3.5

C=C/C=C(\C)NC(C)=O

1: C1-C2-C3-C4 180°; C3-C4-N6-C7 2°; C4-N6-C7-C8 176° | 0.0
2: C1-C2-C3-C4 180°; C3-C4-N6-C7 176°; C4-N6-C7-C8 -177° | 1.5
3: C1-C2-C3-C4 179°; C3-C4-N6-C7 -40°; C4-N6-C7-C8 -4° | 7.6
4: C1-C2-C3-C4 -41°; C3-C4-N6-C7 -2°; C4-N6-C7-C8 178° | 12.6
5: C1-C2-C3-C4 180°; C3-C4-N6-C7 179°; C4-N6-C7-C8 1° | 16.3

CN(N)c1cnc(CN)cc1F

1: C1-N2-N3-H16 -94°; C1-N2-C4-C5 3°; N6-C7-C8-N9 -161°; C7-C8-N9-H21 -167° | 0.0
2: C1-N2-N3-H16 94°; C1-N2-C4-C5 -3°; N6-C7-C8-N9 -49°; C7-C8-N9-H21 52° | 0.2
3: C1-N2-N3-H16 38°; C1-N2-C4-C5 -122°; N6-C7-C8-N9 -51°; C7-C8-N9-H21 53° | 0.9